# Computed isomers (gas phase, 298.15 K)

## C7H7NO3 (±0.5 kcal/mol)

isomer              relative enthalpy (kcal/mol)
O=C(O)c1ccnc(CO)c1  0.0
O=C(O)c1cc(CO)ccn1  0.3
COC(=O)c1cc(O)ccn1  7.9

## C8H9NO3 (±0.2 kcal/mol)

isomer                         relative enthalpy (kcal/mol)
O=C[C@@H](O)[C@@H](O)c1ccncc1  0.0
O=C[C@@H](O)[C@H](O)c1ccncc1   0.8

## C7H11O3P (±0.5 kcal/mol)

isomer                relative enthalpy (kcal/mol)
CP(C)C(=C=O)CCC(=O)O  0.0
COC(=O)CC(=C=O)P(C)C  11.3
CP(C)/C=C/C(=O)OCC=O  16.4
C#CCOC(=O)OCP(C)C     40.3